Reaction energies, computed (gas phase, 298.15 K, ±3 kJ/mol)

reaction: type | reaction enthalpy (kJ/mol)
C(=CC1CO1)c1ccncc1 + CC (ethane) -> CC(=Cc1ccncc1)C1CO1 + C (methane): reverse of the exchange of groups with methane | -17
CC1(C2CO2)CC=CCC1c1ccncc1 -> CC(=Cc1ccncc1)C1CO1 + C=CC=C (1,3-butadiene): reverse of the Diels-Alder reaction with 1,3-butadiene | 157
CC(=O)C(C)(Br)CBr -> CC(=O)C(C)=CBr + Br (hydrogen bromide): reverse of the addition of hydrogen bromide to the C=C bond | 65
CC(=CBr)C(=O)CCl + Cl (hydrogen chloride) -> CC(=O)C(C)=CBr + ClCl (chlorine): reverse of the chlorination of a saturated carbon | 100
CCC(C)C=C(C)C(C)=O -> CC(=O)C(C)=CC1CCC1 + [H][H] (hydrogen): reverse of the opening of the four-membered ring with hydrogen | 148
CC(=CC1CCC1)C(C)=NO + O (water) -> CC(=O)C(C)=CC1CCC1 + NO (hydroxylamine): reverse of the oxime formation | 44